## Electron affinities of radicals (calculated, gas phase, 298.15 K, ±2 kJ/mol)

radical: anion; electron affinity (kJ/mol)
- [C]#CC1CC(C)C(=O)O1: [C-]#CC1CC(C)C(=O)O1; 341.4
- C#CC1C[C](C)C(=O)O1: C#CC1C[C-](C)C(=O)O1; 169.8
- [C]#CC1CC(C)OC1=O: [C-]#CC1CC(C)OC1=O; 326.7
- C#C[C]1CC(C)OC1=O: C#C[C-]1CC(C)OC1=O; 197.9
- [C]#CC1CC(C=O)C(=O)O1: [C-]#CC1CC(C=O)C(=O)O1; 362.6
- C#CC1C[C](C=O)C(=O)O1: C#CC1C[C-](C=O)C(=O)O1; 296.4
- [C]#CC1CC(CC)OC1=O: [C-]#CC1CC(CC)OC1=O; 326.5
- C#C[C]1CC(CC)OC1=O: C#C[C-]1CC(CC)OC1=O; 200.0